**Conformers (calculated, gas phase, atoms numbered as in the SMILES, hydrogens last, from a machine-learned potential, ±0.1 kcal/mol)**

**CC(C)CCCOc1ccccc1**

{"conformer": "1", "shape": "C1-C2-C4-C5 -174°; C2-C4-C5-C6 176°; C4-C5-C6-O7 -64°; C5-C6-O7-C8 179°; C6-O7-C8-C9 1°", "delta_e_kcal_per_mol": 0.00}
{"conformer": "2", "shape": "C1-C2-C4-C5 179°; C2-C4-C5-C6 -56°; C4-C5-C6-O7 -57°; C5-C6-O7-C8 178°; C6-O7-C8-C9 -178°", "delta_e_kcal_per_mol": 0.07}
{"conformer": "3", "shape": "C1-C2-C4-C5 -173°; C2-C4-C5-C6 177°; C4-C5-C6-O7 -179°; C5-C6-O7-C8 -180°; C6-O7-C8-C9 1°", "delta_e_kcal_per_mol": 0.21}
{"conformer": "4", "shape": "C1-C2-C4-C5 -180°; C2-C4-C5-C6 -60°; C4-C5-C6-O7 -174°; C5-C6-O7-C8 -180°; C6-O7-C8-C9 179°", "delta_e_kcal_per_mol": 0.56}
{"conformer": "5", "shape": "C1-C2-C4-C5 -178°; C2-C4-C5-C6 64°; C4-C5-C6-O7 -77°; C5-C6-O7-C8 177°; C6-O7-C8-C9 -177°", "delta_e_kcal_per_mol": 0.67}

**N=C(CF)OC[SiH3]**

{"conformer": "1", "shape": "N1-C2-C3-F4 0°; N1-C2-O5-C6 -2°; C2-O5-C6-Si7 56°", "delta_e_kcal_per_mol": 0.00}
{"conformer": "2", "shape": "N1-C2-C3-F4 0°; N1-C2-O5-C6 0°; C2-O5-C6-Si7 -180°", "delta_e_kcal_per_mol": 0.63}
{"conformer": "3", "shape": "N1-C2-C3-F4 -1°; N1-C2-O5-C6 0°; C2-O5-C6-Si7 84°", "delta_e_kcal_per_mol": 1.15}
{"conformer": "4", "shape": "N1-C2-C3-F4 -128°; N1-C2-O5-C6 3°; C2-O5-C6-Si7 180°", "delta_e_kcal_per_mol": 5.18}
{"conformer": "5", "shape": "N1-C2-C3-F4 128°; N1-C2-O5-C6 -3°; C2-O5-C6-Si7 83°", "delta_e_kcal_per_mol": 6.72}

**O=C(CCCCc1ccnnn1)c1nonc1C(F)(F)F**

{"conformer": "1", "shape": "O1-C2-C3-C4 -6°; C2-C3-C4-C5 -71°; C3-C4-C5-C6 175°; C4-C5-C6-C7 -62°; C5-C6-C7-C8 -44°", "delta_e_kcal_per_mol": 0.00}
{"conformer": "2", "shape": "O1-C2-C3-C4 106°; C2-C3-C4-C5 -48°; C3-C4-C5-C6 -58°; C4-C5-C6-C7 178°; C5-C6-C7-C8 -95°", "delta_e_kcal_per_mol": 0.09}
{"conformer": "3", "shape": "O1-C2-C3-C4 5°; C2-C3-C4-C5 65°; C3-C4-C5-C6 55°; C4-C5-C6-C7 57°; C5-C6-C7-C8 81°", "delta_e_kcal_per_mol": 0.15}
{"conformer": "4", "shape": "O1-C2-C3-C4 8°; C2-C3-C4-C5 73°; C3-C4-C5-C6 -178°; C4-C5-C6-C7 -61°; C5-C6-C7-C8 129°", "delta_e_kcal_per_mol": 0.24}
{"conformer": "5", "shape": "O1-C2-C3-C4 20°; C2-C3-C4-C5 86°; C3-C4-C5-C6 -69°; C4-C5-C6-C7 -68°; C5-C6-C7-C8 132°", "delta_e_kcal_per_mol": 0.41}